Electron affinities of radicals (calculated, isolated molecules, 298.15 K, from a machine-learned potential, ±0.5 kcal/mol):

| radical | anion | electron affinity (kcal/mol) |
| --- | --- | --- |
| CC(C)(CC[NH])c1ccccc1 | CC(C)(CC[NH-])c1ccccc1 | 20.9 |
| CC(=O)[C]1COC(C)C1 | CC(=O)[C-]1COC(C)C1 | 38.5 |
| CC(=O)C1CCCC(C=O)[N]1 | CC(=O)C1CCCC(C=O)[N-]1 | 41.8 |
| [CH2]C(=O)C1COC(C)C1 | [CH2-]C(=O)C1COC(C)C1 | 48.3 |
| [CH2]C(=O)C1CCCC(C=O)N1 | [CH2-]C(=O)C1CCCC(C=O)N1 | 51.4 |